Calculated enthalpies of isomers (gas phase, 298.15 K)

C5H10O (±0.3 kcal/mol):

isomer         enthalpy above the lowest of these (kcal/mol)
CC(C)(C)C=O    0.0
CC(C)/C=C/O    11.3
C/C=C/CCO      14.1
CC[C@@H]1CCO1  23.8
COC1(C)CC1     30.0

C13H22 (±0.6 kcal/mol):

isomer                                     enthalpy above the lowest of these (kcal/mol)
C1CC[C@@H]2[C@@H](C1)C[C@@H]1CCCC[C@@H]12  0.0
C=C(C)[C@@H]1CCC=C[C@H]1C(C)(C)C           28.7
CC(C)[C@@H]1CCC=C[C@H]1C1CCC1              35.3

C9H16Si (±0.2 kcal/mol):

isomer                         enthalpy above the lowest of these (kcal/mol)
CC#C[C@H]1CC[C@H]([SiH3])CC1   0.0
CC#C[C@H]1CC[C@@H]([SiH3])CC1  1.5

C19H26O2 (±0.3 kcal/mol):

isomer                                          enthalpy above the lowest of these (kcal/mol)
CC[C@@H](CC(=O)Oc1ccccc1)[C@]12CCCC[C@H]1CC2    0.0
CC[C@@H](CC(=O)Oc1ccccc1)[C@@]12CCCC[C@@H]1CC2  0.6
CC[C@@H](CC(=O)Oc1ccccc1)[C@]12CCCC[C@@H]1CC2   12.8
CC[C@@H](CC(=O)Oc1ccccc1)[C@@]12CCCC[C@H]1CC2   14.0

C11H12O3 (±0.6 kcal/mol):

isomer                           enthalpy above the lowest of these (kcal/mol)
O=C1O[C@@H](Cc2ccccc2)C[C@@H]1O  0.0
O=C1O[C@@H](c2ccccc2)C[C@H]1CO   0.7
COC(=O)CC(=O)c1ccc(C)cc1         1.2
O=C1O[C@@H](CO)C[C@H]1c1ccccc1   1.8
O=C(CO)CCC(=O)c1ccccc1           8.9
Cc1ccc(C(=O)CC(=O)CO)cc1         9.8
O=C(CCO)CC(=O)c1ccccc1           11.7
COc1ccc(C(=O)CCC=O)cc1           21.6
COCC(=O)CC(=O)c1ccccc1           24.4
C=C(C)C(=O)CCC(=O)c1ccco1        33.1
C=CCC(=O)CCC(=O)c1ccco1          37.5
O=C(CCC(=O)C1CC1)c1ccco1         40.2

C7H11N3O2 (±0.5 kcal/mol):

isomer                        enthalpy above the lowest of these (kcal/mol)
C#C[C@@H](N)C(=O)NCNC(C)=O    0.0
CC(C)CC(=O)CC(=O)N=[N+]=[N-]  10.9